Distorted molecules: calculated positions (Å) and forces (kcal/mol/Å, ±0.2); atoms in the order of the SMILES, hydrogens last

CC(=O)[C@H](F)COC(F)(F)F

Energy above the relaxed shape: 38.4 kcal/mol

atom x y z Fx Fy Fz
C1 -2.312 -0.093 0.899 5.6 -13.0 -133.1
C2 -1.380 0.829 -0.036 -37.5 66.8 127.5
O3 -1.229 2.020 0.348 -0.9 -64.5 -42.2
C4 -0.624 0.261 -1.139 6.7 45.5 -63.5
F5 -1.138 -0.985 -1.403 17.3 -1.0 -7.3
C6 0.887 0.305 -0.844 -31.9 -86.7 -11.5
O7 0.961 -0.537 0.353 67.6 21.5 8.5
C8 2.301 -0.707 0.791 -5.7 54.1 -171.3
F9 2.992 0.451 0.883 -24.3 -7.3 25.1
F10 2.289 -1.436 1.745 2.4 -60.4 130.4
F11 3.089 -1.366 -0.173 -28.0 8.1 5.7
H12 -2.751 0.506 1.645 -4.7 7.7 22.1
H13 -3.103 -0.457 0.078 27.5 14.4 48.1
H14 -1.729 -0.990 1.101 -5.0 3.7 15.8
H15 -0.820 0.989 -2.045 8.8 -36.5 31.6
H16 1.410 -0.297 -1.632 -6.0 25.3 10.4
H17 1.228 1.291 -0.685 8.2 22.2 3.7

Bond to hydrogen, length, relaxed length, force on H away from its neighbour:
C1–H12 1.053 1.085 22.0
C1–H13 1.197 1.089 -55.6
C1–H14 1.089 1.089 -2.8
C4–H15 1.179 1.091 -48.3
C6–H16 1.121 1.089 -23.7
C6–H17 1.055 1.090 23.9

NC/C=C\C=C\CCO

Energy above the relaxed shape: 152.0 kcal/mol

atom x y z Fx Fy Fz
N1 -1.770 -2.736 2.507 37.6 170.4 -28.4
C2 -0.525 -2.390 1.490 -58.4 -139.6 -10.6
C3 0.363 -1.445 1.986 32.5 64.0 6.9
C4 0.907 -0.396 1.254 -58.7 -97.3 70.4
C5 0.620 -0.090 -0.013 81.9 166.8 -96.3
C6 1.262 1.211 -0.709 -148.4 -255.5 -38.9
C7 0.928 1.341 -2.158 -64.4 26.5 69.0
C8 -0.099 2.428 -2.256 216.5 179.3 -105.4
O9 -1.135 2.449 -1.595 -200.4 30.5 -40.2
H10 -2.308 -3.425 2.122 -37.5 -53.8 -37.2
H11 -2.433 -1.738 2.308 50.1 -86.5 22.3
H12 0.039 -3.409 1.392 -17.6 29.1 18.0
H13 -0.764 -2.331 0.415 -15.1 18.1 13.1
H14 0.679 -1.504 3.028 -3.2 -5.9 -5.9
H15 1.547 -0.051 1.919 78.2 74.8 41.1
H16 0.017 -0.756 -0.515 -26.8 -21.2 -38.0
H17 1.698 1.797 -0.092 73.6 96.7 79.7
H18 0.347 0.601 -2.618 11.4 -54.9 -11.1
H19 1.715 1.752 -2.619 67.5 16.5 -56.9
H20 -0.122 2.945 -3.368 -19.4 -47.0 53.0
H21 0.535 3.474 -1.790 -9.6 -46.3 -25.7
H22 -1.117 2.047 -0.820 10.1 -64.5 121.1

Bond to hydrogen, length, relaxed length, force on H away from its neighbour:
N1–H10 0.955 1.010 74.9
N1–H11 1.215 1.012 -102.1
C2–H12 1.169 1.092 -35.4
C2–H13 1.103 1.094 -8.5
C3–H14 1.090 1.084 -6.2
C4–H15 0.985 1.085 104.7
C5–H16 1.029 1.084 48.0
C6–H17 0.956 1.087 144.3
C7–H18 1.047 1.090 37.3
C7–H19 1.000 1.092 86.1
C8–H20 1.227 1.089 -67.5
C8–H21 1.309 1.096 -50.8
O9–H22 0.873 0.962 137.4

O=[N+]([O-])[C@H]1C[C@H]1F

Energy above the relaxed shape: 62.3 kcal/mol

atom x y z Fx Fy Fz
O1 -1.911 1.566 -0.409 5.4 2.1 3.7
N2 -1.182 0.888 0.303 -2.5 -22.5 -27.8
O3 -1.394 0.616 1.465 7.0 -1.8 4.0
C4 0.042 0.309 -0.437 -33.3 225.3 3.1
C5 1.073 -0.254 0.588 132.2 60.5 -187.6
C6 0.375 -0.984 -0.362 -32.3 -208.1 -154.6
F7 -0.676 -1.838 -0.046 17.9 2.3 12.0
H8 0.243 1.172 -1.278 -4.0 -65.7 49.1
H9 0.844 -0.282 1.500 -39.5 2.1 164.5
H10 2.117 0.054 0.148 -42.0 -20.5 42.1
H11 0.780 -1.423 -1.542 -9.0 26.2 91.4

Bond to hydrogen, length, relaxed length, force on H away from its neighbour:
C4–H8 1.222 1.076 -80.9
C5–H9 0.941 1.080 169.0
C5–H10 1.174 1.078 -58.5
C6–H11 1.323 1.080 -93.0